# Bond dissociation enthalpies (computed, isolated molecules, 298.15 K, some bonds left out, machine-learned potential, ±1.8 kJ/mol)

## CC(CC(=O)O)OO

bond	radicals formed	bond dissociation enthalpy (kJ/mol)
O-H	CC(CC([O])=O)OO + hydrogen atom, [H]	462.7
C-O	CC(C[C]=O)OO + hydroxyl radical, [OH]	461.8
C-H	[CH2]C(CC(=O)O)OO + hydrogen atom, [H]	432.8
C-H	CC([CH]C(=O)O)OO + hydrogen atom, [H]	404.6
C-C	[CH2]C(C)OO + O=[C]O	396.8
O-H	CC(CC(=O)O)O[O] + hydrogen atom, [H]	361.7
C-O	C[CH]CC(=O)O + [O]O	302.8
O-O	CC([O])CC(=O)O + hydroxyl radical, [OH]	195.2

## CC(Cc1ccccc1)OO

bond	radicals formed	bond dissociation enthalpy (kJ/mol)
C-H	CC(Cc1cc[c]cc1)OO + hydrogen atom, [H]	472.1
C-H	CC(Cc1c[c]ccc1)OO + hydrogen atom, [H]	470.7
C-H	CC(Cc1[c]cccc1)OO + hydrogen atom, [H]	470.0
C-C	[CH2]C(C)OO + phenyl radical, [c]1ccccc1	435.8
C-H	[CH2]C(Cc1ccccc1)OO + hydrogen atom, [H]	430.7
C-H	CC([CH]c1ccccc1)OO + hydrogen atom, [H]	378.2
O-H	CC(Cc1ccccc1)O[O] + hydrogen atom, [H]	355.2
C-O	C[CH]Cc1ccccc1 + [O]O	302.2
O-O	CC([O])Cc1ccccc1 + hydroxyl radical, [OH]	189.9

## CC(F)OO

bond	radicals formed	bond dissociation enthalpy (kJ/mol)
C-H	[CH2]C(F)OO + hydrogen atom, [H]	437.6
O-H	CC(F)O[O] + hydrogen atom, [H]	378.9
C-O	C[CH]F + [O]O	332.3
O-O	CC([O])F + hydroxyl radical, [OH]	184.3

## CC(N)OO

bond	radicals formed	bond dissociation enthalpy (kJ/mol)
C-H	[CH2]C(N)OO + hydrogen atom, [H]	431.9
N-H	CC([NH])OO + hydrogen atom, [H]	431.4
O-H	CC(N)O[O] + hydrogen atom, [H]	355.1
C-O	C[CH]N + [O]O	299.2
O-O	CC(N)[O] + hydroxyl radical, [OH]	193.2

## CC(OO)C(C)(C)C

bond	radicals formed	bond dissociation enthalpy (kJ/mol)
C-H	[CH2]C(C)(C)C(C)OO + hydrogen atom, [H]	427.4
C-H	[CH2]C(OO)C(C)(C)C + hydrogen atom, [H]	425.2
C-C	C[C](C)C(C)OO + methyl radical, [CH3]	358.5
O-H	CC(O[O])C(C)(C)C + hydrogen atom, [H]	352.2
C-O	C[CH]C(C)(C)C + [O]O	295.9
O-O	CC([O])C(C)(C)C + hydroxyl radical, [OH]	183.7

## CC(OO)C(N)=O

bond	radicals formed	bond dissociation enthalpy (kJ/mol)
N-H	CC(OO)C([NH])=O + hydrogen atom, [H]	474.2
C-H	[CH2]C(OO)C(N)=O + hydrogen atom, [H]	431.2
C-N	CC([C]=O)OO + amino radical, [NH2]	418.6
O-H	CC(O[O])C(N)=O + hydrogen atom, [H]	365.9
C-O	C[CH]C(N)=O + [O]O	276.8
O-O	CC([O])C(N)=O + hydroxyl radical, [OH]	185.1

## CC(OO)C1CO1

bond	radicals formed	bond dissociation enthalpy (kJ/mol)
C-H	CC(OO)C1[CH]O1 + hydrogen atom, [H]	439.9
C-H	[CH2]C(OO)C1CO1 + hydrogen atom, [H]	433.4
C-H	CC(OO)[C]1CO1 + hydrogen atom, [H]	433.2
O-H	CC(O[O])C1CO1 + hydrogen atom, [H]	366.8
C-O	C[CH]C1CO1 + [O]O	293.1
O-O	CC([O])C1CO1 + hydroxyl radical, [OH]	196.6

## CC(OO)N(C)C

bond	radicals formed	bond dissociation enthalpy (kJ/mol)
C-H	[CH2]C(OO)N(C)C + hydrogen atom, [H]	431.6
C-H	[CH2]N(C)C(C)OO + hydrogen atom, [H]	391.0
O-H	CC(O[O])N(C)C + hydrogen atom, [H]	359.2
C-N	C[N]C(C)OO + methyl radical, [CH3]	333.0
C-O	C[CH]N(C)C + [O]O	290.9
O-O	CC([O])N(C)C + hydroxyl radical, [OH]	192.9